Calculated positions (Å) and forces (eV/Å, ±0.009), distorted molecules. Atoms in the order of the SMILES, hydrogens last

# C=CCC(=N)C(N)=O

Energy above the relaxed shape: 0.54 eV

{"atoms": ["C", "C", "C", "C", "N", "C", "N", "O", "H", "H", "H", "H", "H", "H", "H", "H"],
 "positions": [[-2.72, -0.79, -0.37], [-1.46, -1.2, -0.21], [-0.27, -0.5, -0.79], [0.53, 0.25, 0.25], [0.15, 0.56, 1.42], [1.92, 0.68, -0.18], [2.58, 1.41, 0.73], [2.36, 0.37, -1.28], [-3.54, -1.33, 0.08], [-2.95, 0.08, -0.96], [-1.22, -2.25, 0.52], [-0.58, 0.22, -1.55], [0.4, -1.2, -1.29], [-0.8, 0.23, 1.6], [2.14, 1.58, 1.62], [3.51, 1.71, 0.54]],
 "forces": [[0.02, -0.26, 0.18], [0.65, -2.89, 1.98], [0.09, -0.17, 0.13], [0.0, 0.02, 0.05], [0.01, 0.01, -0.03], [0.04, -0.01, -0.05], [-0.01, 0.01, 0.04], [-0.03, 0.01, 0.03], [0.0, 0.03, -0.02], [0.05, 0.0, -0.01], [-0.76, 3.3, -2.27], [-0.06, -0.02, 0.01], [0.0, 0.0, -0.01], [-0.01, -0.02, 0.01], [0.0, -0.01, -0.02], [-0.01, -0.01, -0.01]]}

Bond to hydrogen, length, relaxed length, force on H away from its neighbour:
C1–H9 1.08 1.08 -0.02
C1–H10 1.08 1.08 -0.01
C2–H11 1.30 1.08 -4.08
C3–H12 1.09 1.09 0.00
C3–H13 1.09 1.09 0.00
N5–H14 1.02 1.02 0.02
N7–H15 1.01 1.01 -0.02
N7–H16 1.00 1.00 -0.01

# CC(=O)O/N=C/c1ccc(C(F)(F)F)cc1

Energy above the relaxed shape: 0.82 eV

{"atoms": ["C", "C", "O", "O", "N", "C", "C", "C", "C", "C", "C", "F", "F", "F", "C", "C", "H", "H", "H", "H", "H", "H", "H", "H"],
 "positions": [[2.32, -4.78, -1.26], [1.56, -3.53, -1.59], [1.12, -3.22, -2.66], [1.43, -2.78, -0.45], [0.7, -1.59, -0.66], [0.65, -0.93, 0.43], [-0.06, 0.35, 0.48], [-0.69, 0.88, -0.65], [-1.34, 2.09, -0.57], [-1.38, 2.79, 0.64], [-2.11, 4.09, 0.69], [-3.68, 3.9, 0.38], [-2.02, 4.68, 1.89], [-1.64, 4.96, -0.21], [-0.76, 2.27, 1.77], [-0.1, 1.05, 1.68], [3.24, -4.53, -0.74], [1.72, -5.4, -0.6], [2.53, -5.32, -2.18], [1.12, -1.31, 1.34], [-0.65, 0.33, -1.59], [-1.83, 2.51, -1.44], [-0.79, 2.81, 2.7], [0.39, 0.64, 2.56]],
 "forces": [[-0.01, 0.01, 0.02], [-0.02, -0.02, -0.1], [0.02, -0.01, 0.06], [-0.02, 0.06, 0.03], [0.01, 0.0, 0.01], [0.04, -0.06, 0.02], [-0.05, 0.03, -0.02], [0.05, 0.01, -0.01], [-0.03, 0.03, -0.08], [-0.71, 0.01, -0.18], [-2.08, 0.27, -0.29], [4.55, 0.61, 0.91], [-0.7, -0.42, -0.87], [-0.96, -0.58, 0.39], [-0.07, 0.03, 0.05], [0.03, 0.03, 0.0], [0.01, 0.0, 0.0], [0.0, 0.0, 0.0], [0.0, 0.0, -0.01], [-0.01, 0.01, -0.01], [-0.01, 0.0, 0.0], [-0.01, -0.02, 0.04], [-0.01, 0.0, 0.03], [0.0, 0.01, 0.0]]}

Bond to hydrogen, length, relaxed length, force on H away from its neighbour:
C1–H17 1.09 1.09 0.01
C1–H18 1.09 1.09 0.00
C1–H19 1.09 1.09 0.01
C6–H20 1.09 1.09 -0.02
C8–H21 1.09 1.09 0.00
C9–H22 1.08 1.08 -0.04
C15–H23 1.08 1.08 0.03
C16–H24 1.09 1.09 0.00